Conformers, calculated (gas phase, atoms numbered as in the SMILES, hydrogens last, machine-learned potential, ±0.4 kJ/mol)

**C=C[C@H](N/C=C/C(F)F)C(=O)O**

conformer: shape, energy above the lowest (kJ/mol)
1: C1-C2-C3-N4 4°; C2-C3-N4-C5 86°; C3-N4-C5-C6 -17°; C5-C6-C7-F8 -1°; C2-C3-C10-O11 124°, 0.0
2: C1-C2-C3-N4 7°; C2-C3-N4-C5 80°; C3-N4-C5-C6 166°; C5-C6-C7-F8 -118°; C2-C3-C10-O11 124°, 6.3
3: C1-C2-C3-N4 -10°; C2-C3-N4-C5 170°; C3-N4-C5-C6 -17°; C5-C6-C7-F8 -125°; C2-C3-C10-O11 99°, 9.3
4: C1-C2-C3-N4 -125°; C2-C3-N4-C5 177°; C3-N4-C5-C6 -14°; C5-C6-C7-F8 -6°; C2-C3-C10-O11 82°, 10.9
5: C1-C2-C3-N4 -121°; C2-C3-N4-C5 57°; C3-N4-C5-C6 -158°; C5-C6-C7-F8 -5°; C2-C3-C10-O11 96°, 12.5

**C=C[C@H](N/C=C\C(F)F)C(=O)O**

1: C1-C2-C3-N4 3°; C2-C3-N4-C5 97°; C3-N4-C5-C6 -18°; C5-C6-C7-F8 88°; C2-C3-C10-O11 118°; hydrogen bond N4-H···O11 2.16 Å, 0.0
2: C1-C2-C3-N4 -124°; C2-C3-N4-C5 57°; C3-N4-C5-C6 -166°; C5-C6-C7-F8 47°; C2-C3-C10-O11 97°, 3.2
3: C1-C2-C3-N4 6°; C2-C3-N4-C5 82°; C3-N4-C5-C6 162°; C5-C6-C7-F8 -128°; C2-C3-C10-O11 125°, 3.4
4: C1-C2-C3-N4 -123°; C2-C3-N4-C5 55°; C3-N4-C5-C6 -159°; C5-C6-C7-F8 -111°; C2-C3-C10-O11 99°, 6.1
5: C1-C2-C3-N4 -6°; C2-C3-N4-C5 -63°; C3-N4-C5-C6 160°; C5-C6-C7-F8 -139°; C2-C3-C10-O11 119°, 8.9

**C=C[C@H](N/C=C\C(F)F)C(=O)OC**

1: C1-C2-C3-N4 7°; C2-C3-N4-C5 69°; C3-N4-C5-C6 -163°; C5-C6-C7-F8 45°; C2-C3-C10-O11 105°, 0.0
2: C1-C2-C3-N4 4°; C2-C3-N4-C5 74°; C3-N4-C5-C6 -158°; C5-C6-C7-F8 18°; C2-C3-C10-O11 -78°, 4.4
3: C1-C2-C3-N4 -124°; C2-C3-N4-C5 67°; C3-N4-C5-C6 -158°; C5-C6-C7-F8 20°; C2-C3-C10-O11 -99°, 8.2
4: C1-C2-C3-N4 -6°; C2-C3-N4-C5 -62°; C3-N4-C5-C6 162°; C5-C6-C7-F8 -34°; C2-C3-C10-O11 118°, 9.4
5: C1-C2-C3-N4 -16°; C2-C3-N4-C5 158°; C3-N4-C5-C6 158°; C5-C6-C7-F8 -128°; C2-C3-C10-O11 25°, 9.7

**C=C[C@H](N/C=C\C(F)F)C(C)=O**

1: C1-C2-C3-N4 8°; C2-C3-N4-C5 94°; C3-N4-C5-C6 -17°; C5-C6-C7-F8 -157°; C2-C3-C10-C11 -57°; hydrogen bond N4-H···O12 2.08 Å, 0.0
2: C1-C2-C3-N4 -123°; C2-C3-N4-C5 55°; C3-N4-C5-C6 -169°; C5-C6-C7-F8 172°; C2-C3-C10-C11 -76°, 2.1
3: C1-C2-C3-N4 -122°; C2-C3-N4-C5 54°; C3-N4-C5-C6 -159°; C5-C6-C7-F8 143°; C2-C3-C10-C11 -76°, 4.0
4: C1-C2-C3-N4 14°; C2-C3-N4-C5 176°; C3-N4-C5-C6 -161°; C5-C6-C7-F8 -95°; C2-C3-C10-C11 84°, 6.4
5: C1-C2-C3-N4 110°; C2-C3-N4-C5 162°; C3-N4-C5-C6 153°; C5-C6-C7-F8 120°; C2-C3-C10-C11 -82°, 9.2

**C=C[C@H](N/C=C\C(F)F)C(F)F**

1: C1-C2-C3-N4 -10°; C2-C3-N4-C5 154°; C3-N4-C5-C6 166°; C5-C6-C7-F8 -72°; C2-C3-C10-F11 -57°, 0.0
2: C1-C2-C3-N4 -119°; C2-C3-N4-C5 75°; C3-N4-C5-C6 -156°; C5-C6-C7-F8 -95°; C2-C3-C10-F11 61°, 1.5
3: C1-C2-C3-N4 -129°; C2-C3-N4-C5 55°; C3-N4-C5-C6 156°; C5-C6-C7-F8 -11°; C2-C3-C10-F11 -66°, 2.6
4: C1-C2-C3-N4 -1°; C2-C3-N4-C5 81°; C3-N4-C5-C6 -160°; C5-C6-C7-F8 44°; C2-C3-C10-F11 74°, 2.7
5: C1-C2-C3-N4 -116°; C2-C3-N4-C5 71°; C3-N4-C5-C6 -154°; C5-C6-C7-F8 125°; C2-C3-C10-F11 -56°, 7.3

**C=C[C@H](N/C=C/C(F)F)N(C)C**

1: C1-C2-C3-N4 -130°; C2-C3-N4-C5 175°; C3-N4-C5-C6 -155°; C5-C6-C7-F8 -122°; C2-C3-N10-C11 -74°, 0.0
2: C1-C2-C3-N4 -111°; C2-C3-N4-C5 -65°; C3-N4-C5-C6 154°; C5-C6-C7-F8 -120°; C2-C3-N10-C11 -176°, 2.7
3: C1-C2-C3-N4 -130°; C2-C3-N4-C5 160°; C3-N4-C5-C6 18°; C5-C6-C7-F8 2°; C2-C3-N10-C11 -70°, 3.9
4: C1-C2-C3-N4 -143°; C2-C3-N4-C5 74°; C3-N4-C5-C6 -15°; C5-C6-C7-F8 -4°; C2-C3-N10-C11 -77°, 4.0
5: C1-C2-C3-N4 148°; C2-C3-N4-C5 -49°; C3-N4-C5-C6 -161°; C5-C6-C7-F8 -124°; C2-C3-N10-C11 -162°, 4.6